Computed isomers of C3H3NO2S (gas phase, 298.15 K, machine-learned potential, ±1.4 kJ/mol)

isomer: relative enthalpy (kJ/mol)
- O=C(O)CN=C=S: 0.0
- Oc1csc(O)n1: 8.7
- Oc1coc(S)n1: 66.9
- Oc1cc(S)no1: 155.1
- Oc1cc(S)on1: 156.8
- C#CN(S)C(=O)O: 205.6